**Geometry and vibrations (calculated, isolated molecules, Å, at the energy minimum)**

**COC[C@@H](/N=C/c1cccnn1)[C@@]1(C(F)(F)F)NCC[C@H]1Cl, C13H16ClF3N4O**

Harmonic vibrations (cm^-1): 23, 28, 36, 50, 60, 76, 86, 99, 105, 123, 144, 190, 214, 228, 233, 249, 261, 274, 308, 308, 325, 348, 373, 398, 409, 433, 508, 532, 546, 568, 579, 633, 638, 660, 700, 714, 760, 766, 779, 825, 828, 867, 874, 931, 960, 972, 987, 995, 1007, 1022, 1030, 1034, 1062, 1065, 1102, 1104, 1110, 1125, 1163, 1166, 1172, 1180, 1190, 1197, 1206, 1209, 1225, 1234, 1249, 1262, 1282, 1288, 1291, 1310, 1330, 1347, 1376, 1382, 1405, 1425, 1437, 1476, 1480, 1499, 1500, 1513, 1515, 1529, 1531, 1599, 1627, 1702, 3004, 3012, 3050, 3052, 3065, 3072, 3091, 3098, 3099, 3146, 3147, 3158, 3193, 3208, 3220, 3553
Zero-point energy: 772 kJ/mol
Entropy at 298.15 K (vibrations below 60 cm^-1 counted as 60): 630.9 J/(mol K)
Rotational constants (GHz): 0.375, 0.163, 0.158

38
C13H16ClF3N4O
C 1.1303 2.3546 3.4865
O 1.3140 1.6647 2.2683
C 0.1474 0.9509 1.9013
C 0.4139 0.3161 0.5342
N -0.4059 -0.8742 0.3942
C 0.2079 -1.9816 0.2856
C -0.5430 -3.2406 0.1431
C -1.9372 -3.2605 0.0305
C -2.5264 -4.4943 -0.0952
C -1.6828 -5.6071 -0.0980
N -0.3598 -5.5341 0.0088
N 0.2137 -4.3380 0.1277
C 0.1821 1.2570 -0.6666
C -1.3358 1.3900 -0.9821
F -1.5816 2.4688 -1.7376
F -1.8160 0.3394 -1.6616
F -2.0781 1.5237 0.1165
N 0.6970 2.5881 -0.3906
C 1.3350 3.1439 -1.5971
C 1.0723 2.1341 -2.7206
C 0.8833 0.8168 -1.9838
Cl 2.5038 0.1091 -1.6726
H 0.8829 1.6594 4.2933
H 2.0653 2.8551 3.7186
H 0.3309 3.0952 3.3999
H -0.0371 0.1452 2.6198
H -0.7162 1.6156 1.8970
H 1.4788 0.0709 0.5355
H 1.2962 -2.0771 0.2896
H -2.4878 -2.3315 0.0431
H -3.5956 -4.6138 -0.1897
H -2.0754 -6.6098 -0.1910
H 1.3271 2.5600 0.3982
H 0.9109 4.1164 -1.8406
H 2.4058 3.2673 -1.4338
H 0.1580 2.3785 -3.2559
H 1.8863 2.0782 -3.4375
H 0.3356 0.0634 -2.5374

**COC[C@@H](/N=C/c1cccnn1)[C@]1(C(F)(F)F)NCC[C@H]1Cl, C13H16ClF3N4O**

Harmonic vibrations (cm^-1): 18, 30, 39, 50, 70, 85, 93, 102, 127, 152, 160, 175, 197, 215, 219, 249, 257, 273, 302, 333, 335, 358, 372, 374, 406, 460, 493, 508, 527, 567, 587, 609, 636, 638, 684, 741, 764, 768, 786, 826, 867, 879, 910, 918, 964, 972, 983, 996, 1008, 1021, 1023, 1031, 1061, 1063, 1103, 1104, 1111, 1137, 1151, 1171, 1172, 1184, 1189, 1197, 1205, 1209, 1225, 1235, 1248, 1278, 1283, 1290, 1309, 1329, 1347, 1356, 1375, 1380, 1398, 1424, 1429, 1476, 1477, 1488, 1500, 1501, 1512, 1531, 1532, 1599, 1627, 1700, 2988, 2991, 3003, 3006, 3056, 3058, 3065, 3085, 3096, 3110, 3146, 3148, 3194, 3207, 3219, 3581
Zero-point energy: 772 kJ/mol
Entropy at 298.15 K (vibrations below 60 cm^-1 counted as 60): 626.0 J/(mol K)
Rotational constants (GHz): 0.404, 0.162, 0.140

38
C13H16ClF3N4O
C -0.6604 -3.6303 1.4059
O -0.3384 -2.3099 1.0265
C 0.2282 -2.2698 -0.2611
C 0.7054 -0.8571 -0.5768
N -0.4483 0.0313 -0.5583
C -1.0153 0.2581 -1.6725
C -2.2165 1.1068 -1.7477
C -2.8040 1.6604 -0.6053
C -3.9195 2.4367 -0.8006
C -4.3620 2.5979 -2.1153
N -3.7690 2.0457 -3.1691
N -2.6866 1.2934 -2.9811
C 1.7676 -0.2789 0.3935
C 2.9673 -1.2392 0.4911
F 2.6711 -2.3056 1.2432
F 4.0287 -0.6573 1.0475
F 3.3441 -1.7118 -0.7069
N 1.3028 -0.0505 1.7549
C 1.2656 1.3798 2.0541
C 2.3974 1.9286 1.1995
C 2.1618 1.1454 -0.0774
Cl 3.4710 1.2559 -1.2747
H 0.2354 -4.2565 1.4306
H -1.3840 -4.0703 0.7136
H -1.0961 -3.5843 2.3991
H 1.0603 -2.9743 -0.3375
H -0.5212 -2.5501 -1.0119
H 1.1571 -0.8984 -1.5758
H -0.6659 -0.1426 -2.6281
H -2.3756 1.4611 0.3658
H -4.4438 2.9063 0.0183
H -5.2334 3.1944 -2.3460
H 0.4436 -0.5463 1.9384
H 1.4228 1.5460 3.1181
H 0.3172 1.8459 1.7625
H 3.3658 1.6805 1.6284
H 2.3374 3.0010 1.0323
H 1.2895 1.5582 -0.5773

**COC[C@@H](/N=C\c1cccnn1)[C@@]1(C(F)(F)F)NCC[C@@H]1Cl, C13H16ClF3N4O**

Harmonic vibrations (cm^-1): 22, 24, 34, 39, 62, 74, 89, 96, 116, 147, 151, 160, 187, 203, 216, 256, 261, 301, 320, 336, 354, 370, 374, 411, 421, 433, 485, 515, 533, 561, 585, 599, 629, 639, 701, 728, 756, 768, 803, 820, 861, 875, 900, 911, 928, 963, 965, 970, 979, 1014, 1032, 1035, 1067, 1068, 1100, 1105, 1108, 1122, 1161, 1168, 1172, 1175, 1184, 1197, 1200, 1210, 1225, 1230, 1253, 1257, 1280, 1306, 1319, 1332, 1356, 1374, 1379, 1391, 1401, 1419, 1426, 1468, 1476, 1498, 1500, 1508, 1509, 1520, 1532, 1595, 1625, 1707, 2990, 3004, 3048, 3064, 3066, 3081, 3093, 3095, 3117, 3129, 3144, 3147, 3195, 3202, 3218, 3509
Zero-point energy: 772 kJ/mol
Entropy at 298.15 K (vibrations below 60 cm^-1 counted as 60): 628.1 J/(mol K)
Rotational constants (GHz): 0.408, 0.197, 0.173

38
C13H16ClF3N4O
C 2.9190 0.7068 -2.1505
O 2.6034 0.1939 -0.8739
C 1.6896 -0.8921 -0.9158
C 0.4169 -0.4731 -0.1805
N -0.1062 0.6615 -0.9335
C -0.1637 1.8136 -0.4048
C 0.1429 2.1867 1.0046
C 1.0952 3.1632 1.3028
C 1.2999 3.4502 2.6321
C 0.5241 2.7559 3.5598
N -0.3875 1.8475 3.2265
N -0.5748 1.5616 1.9399
C -0.7128 -1.5321 -0.1000
C -0.2977 -2.6896 0.8256
F 0.8435 -3.2965 0.4728
F -0.1095 -2.2288 2.0680
F -1.2386 -3.6304 0.8812
N -1.9161 -0.9772 0.5145
C -2.9897 -0.8646 -0.4676
C -2.7180 -2.0496 -1.3790
C -1.2065 -1.9683 -1.5041
Cl -0.4782 -3.4424 -2.1901
H 3.6089 1.5334 -1.9994
H 3.4047 -0.0497 -2.7724
H 2.0251 1.0682 -2.6651
H 2.1507 -1.7476 -0.4317
H 1.4532 -1.1601 -1.9478
H 0.6933 -0.2087 0.8425
H -0.4815 2.6344 -1.0473
H 1.6492 3.6503 0.5131
H 2.0264 4.1801 2.9568
H 0.6254 2.9286 4.6217
H -1.7304 -0.1365 1.0482
H -3.9580 -0.9273 0.0253
H -2.9489 0.0686 -1.0416
H -3.2073 -1.9810 -2.3473
H -3.0032 -2.9804 -0.8925
H -0.9427 -1.1686 -2.1904